Isomers, computed (gas phase, 298.15 K)

C8H9NO2S (±0.2 kcal/mol)

| isomer | enthalpy above the lowest of these (kcal/mol) |
| --- | --- |
| O/N=C(\CS)Oc1ccccc1 | 0.0 |
| O/N=C(/CS)Oc1ccccc1 | 0.3 |

C6H12BNO4 (±0.5 kcal/mol)

| isomer | enthalpy above the lowest of these (kcal/mol) |
| --- | --- |
| CN(C)/C(O)=C/C(=O)CB(O)O | 0.0 |
| CN(/C=C/B(O)O)CCC(=O)O | 6.9 |
| COC(=O)/C=C/N(C)CB(O)O | 18.3 |
| CN(C)CC(=O)C(=O)CB(O)O | 22.5 |
| CC(=O)O/C=C/N(C)CB(O)O | 24.1 |

C14H12O5 (±0.3 kcal/mol)

| isomer | enthalpy above the lowest of these (kcal/mol) |
| --- | --- |
| C#C[C@H]1C[C@@H]1C(=O)OCOc1ccc(C(=O)O)cc1 | 0.0 |
| C#C[C@H]1C[C@H]1C(=O)OCOc1ccc(C(=O)O)cc1 | 1.5 |

C8H7NS (±0.5 kcal/mol)

| isomer | enthalpy above the lowest of these (kcal/mol) |
| --- | --- |
| Sc1c[nH]c2ccccc12 | 0.0 |
| N#C[C@H](S)c1ccccc1 | 12.8 |